Enthalpies of isomers (calculated, isolated molecules, 298.15 K)

C9H12F3N3OS (±0.7 kcal/mol)

isomer: enthalpy above the lowest of these (kcal/mol)
CCc1cccc([C@@](S)(NN)OC(F)(F)F)n1: 18.5
FC(F)(F)O[C@@H]1CCN[C@@H](Sc2ccn[nH]2)C1: 9.6
FC(F)(F)O[C@@H](c1ncns1)[C@H]1CCCCN1: 0.0

C11H20O2Si (±0.2 kcal/mol)

C[Si](C)(C)[C@@H]1C=CCC[C@@H]1CC(=O)O: 1.4
C[Si](C)(C)[C@@H]1C=CCC[C@H]1CC(=O)O: 0.0

C8H14O3S (±0.5 kcal/mol)

C=C(COC)CO/C=C/[S@@](C)=O: 81.3
C=CO[C@@H](/C=C\CCO)[S@@](C)=O: 67.0
COC[C@@H]1C[C@H]1/C=C/S(C)(=O)=O: 64.5
CS(=O)(=O)[C@@H]1C[C@H]1/C=C\CCO: 51.6
CSC[C@@H](C)OC(=O)C[C@@H]1CO1: 33.8
CCC/C=C/C(=O)CS(C)(=O)=O: 30.0
CCCC(=O)/C=C\CS(C)(=O)=O: 29.7
CS(=O)(=O)[C@@H]1CCCC[C@H]1C=O: 17.6
CC(=O)[C@@H]1CC[C@@H](S(C)(=O)=O)C1: 13.6
CS[C@@H]1CCC[C@@H](OC(C)=O)O1: 4.7
CC(C)COC(=S)CCC(=O)O: 3.0
CC(=O)CCC(=O)O[C@@H](C)CS: 0.0

C5H9N (±0.3 kcal/mol)

C1C[C@@H]2NC[C@H]12: 5.9
CCCC#CN: 0.0

C11H19NS (±0.2 kcal/mol)

C1C[C@@H]2CCN[C@]23CSCC[C@H]3C1: 17.6
C1C[C@@H]2CCN[C@]23CSCC[C@@H]3C1: 6.8
C1C[C@@H]2CCN[C@@]23CSCC[C@H]3C1: 3.3
C1C[C@@H]2CCN[C@@]23CSCC[C@@H]3C1: 0.0

C12H20N6O2S2 (±0.3 kcal/mol)

CN[C@@]1(N(C)C)c2nnsc2[C@@](CCO)(OC#N)N[C@@H]1SC: 3.5
CN[C@@]1(N(C)C)c2nnsc2[C@](CCO)(OC#N)N[C@@H]1SC: 1.9
CN[C@@]1(N(C)C)c2nnsc2[C@](CCO)(OC#N)N[C@H]1SC: 1.7
CN[C@@]1(N(C)C)c2nnsc2[C@@](CCO)(OC#N)N[C@H]1SC: 0.0